Electron affinities of radicals (computed, isolated molecules, 298.15 K, machine-learned potential, ±0.5 kcal/mol):

radical: anion, electron affinity (kcal/mol)
CP(C)(=O)[CH]C(=O)NCCO: CP(C)(=O)[CH-]C(=O)NCCO, 63.7
CP(C)(=O)CC(=O)[N]CCO: CP(C)(=O)CC(=O)[N-]CCO, 70.1
CP(C)(=O)CC(=O)NCC[O]: CP(C)(=O)CC(=O)NCC[O-], 62.8